**Binding of pairs of molecules, computed (gas phase, best geometry found, against the relaxed molecules far apart, ±0.1 kcal/mol)**

{"pair": "CO[C@@H](Br)CO with C#C (acetylene)", "interaction_energy_kcal_per_mol": -1.8, "closest_contact": "H···C 2.59 Å"}
{"pair": "C#CCCCCl with CO (methanol)", "interaction_energy_kcal_per_mol": -3.7, "closest_contact": "C···H 2.41 Å"}
{"pair": "c1ccncc1 (pyridine) with CC(C)(C)C (neopentane)", "interaction_energy_kcal_per_mol": -2.7, "closest_contact": "N···H 2.76 Å"}
{"pair": "C=CCO[SiH3] with Br (hydrogen bromide)", "interaction_energy_kcal_per_mol": -4.9, "closest_contact": "O···H 1.91 Å"}